## Reaction enthalpies from bond strengths, calculated (isolated molecules, 298.15 K, bond dissociation enthalpies in kJ/mol, from a machine-learned potential, ±2 kJ/mol)

C=Cc1cccc(C=C)c1 + Cl -> C=Cc1cc(Cl)cc(C=C)c1 + [H][H]: ΔH 61.5 kJ/mol
  broken: C-H in C=Cc1cccc(C=C)c1 471.0, Cl-H in Cl 431.1
  formed: C-Cl in C=Cc1cc(Cl)cc(C=C)c1 405.2, H-H in [H][H] 435.4

C=Cc1cccc(C=CC)c1 + ClCl -> Cl + C=Cc1cc(C=CC)ccc1Cl: ΔH -120.9 kJ/mol
  broken: H-C in C=Cc1cccc(C=CC)c1 471.0, Cl-Cl in ClCl 242.0
  formed: H-Cl in Cl 431.1, C-Cl in C=Cc1cc(C=CC)ccc1Cl 402.8

C=Cc1cccc(C=CC=O)c1 + Cl -> C=Cc1cccc(C=CC=O)c1Cl + [H][H]: ΔH 70.7 kJ/mol
  broken: C-H in C=Cc1cccc(C=CC=O)c1 471.5, Cl-H in Cl 431.1
  formed: C-Cl in C=Cc1cccc(C=CC=O)c1Cl 396.5, H-H in [H][H] 435.4